Conformers of CC(=O)[C@H]1[C@@H](C)[C@H](O)[C@H]1C(=O)Nc1ccccc1, computed (isolated molecules, atoms numbered as in the SMILES, hydrogens last, ±0.4 kJ/mol):

conformer: shape | ΔE (kJ/mol)
- 1: C1-C2-C4-C5 142°; C5-C7-O8-H28 86°; C7-C9-C10-O11 134°; C9-C10-N12-C13 -177°; C10-N12-C13-C14 -4° | 0.0
- 2: C1-C2-C4-C5 140°; C5-C7-O8-H28 86°; C7-C9-C10-O11 136°; C9-C10-N12-C13 -179°; C10-N12-C13-C14 179° | 0.0
- 3: C1-C2-C4-C5 110°; C5-C7-O8-H28 173°; C7-C9-C10-O11 -128°; C9-C10-N12-C13 179°; C10-N12-C13-C14 -170°; hydrogen bond N12-H···O3 1.90 Å | 8.2
- 4: C1-C2-C4-C5 98°; C5-C7-O8-H28 177°; C7-C9-C10-O11 -25°; C9-C10-N12-C13 -179°; C10-N12-C13-C14 -178° | 9.7